Conformers of COC(=O)[C@@](F)(/N=C/C1(C(=O)O)CSC1)N(CCN)C1(CN)CC1, computed (gas phase, atoms numbered as in the SMILES, hydrogens last, from a machine-learned potential, ±0.4 kJ/mol)

conformer	shape	relative energy (kJ/mol)
1	C1-O2-C3-O4 -1°; O2-C3-C5-F6 3°; C3-C5-N7-C8 75°; N7-C8-C9-C10 101°; C8-C9-C10-O11 -115°	0.00
2	C1-O2-C3-O4 1°; O2-C3-C5-F6 177°; C3-C5-N7-C8 -99°; N7-C8-C9-C10 124°; C8-C9-C10-O11 101°	6.62
3	C1-O2-C3-O4 0°; O2-C3-C5-F6 -17°; C3-C5-N7-C8 -112°; N7-C8-C9-C10 -5°; C8-C9-C10-O11 -177°; hydrogen bond O12-H···N7 1.71 Å	9.90
4	C1-O2-C3-O4 -2°; O2-C3-C5-F6 26°; C3-C5-N7-C8 -100°; N7-C8-C9-C10 121°; C8-C9-C10-O11 95°	19.63
5	C1-O2-C3-O4 2°; O2-C3-C5-F6 -31°; C3-C5-N7-C8 -110°; N7-C8-C9-C10 125°; C8-C9-C10-O11 -120°	20.49